**Geometry (calculated, gas phase, Å, at the energy minimum)**

C[Si](C)(C)c1nnoc1/C=N\O, C6H11N3O2Si:

23
C[Si](C)(C)c1nnoc1/C=N\O C6H11N3O2Si
C 1.788 -0.496 0.724
Si 0.418 0.739 0.461
C 0.755 1.899 -0.957
C 0.156 1.723 2.020
C -1.205 -0.171 0.178
N -2.383 0.355 0.713
N -3.361 -0.403 0.525
O -2.899 -1.554 -0.168
C -1.586 -1.364 -0.368
C -0.922 -2.477 -1.039
N 0.020 -2.423 -1.902
O 0.412 -1.116 -2.173
H 2.719 0.029 0.946
H 1.563 -1.141 1.575
H 1.954 -1.125 -0.148
H 1.686 2.444 -0.788
H -0.048 2.632 -1.041
H 0.831 1.370 -1.905
H 1.041 2.321 2.244
H -0.036 1.071 2.873
H -0.695 2.397 1.919
H -1.283 -3.474 -0.831
H 1.076 -1.238 -2.856

Rotational constants (GHz): 0.990, 0.785, 0.529

C[Si](C)(C)c1noc2c1[C@H](C[C@@H](O)Nc1nnno1)CCN2, C12H20N6O3Si:

42
C[Si](C)(C)c1noc2c1[C@H](C[C@@H](O)Nc1nnno1)CCN2 C12H20N6O3Si
C 2.173 -1.215 -1.639
Si 0.373 -1.540 -2.008
C 0.159 -2.056 -3.783
C -0.318 -2.867 -0.893
C -0.587 0.073 -1.786
N -1.580 0.238 -2.634
O -2.120 1.536 -2.373
C -1.397 2.068 -1.394
C -0.429 1.220 -0.944
C 0.543 1.684 0.099
C 0.099 1.346 1.526
C 0.072 -0.135 1.811
O 1.385 -0.625 1.724
N -0.510 -0.348 3.134
C -0.558 -1.603 3.604
N -0.266 -2.685 2.916
N -0.505 -3.699 3.801
N -0.884 -3.308 4.915
O -0.940 -1.846 4.840
C 0.658 3.209 -0.072
C -0.702 3.909 -0.027
N -1.668 3.333 -0.966
H 2.759 -2.116 -1.831
H 2.330 -0.927 -0.599
H 2.564 -0.423 -2.280
H -0.897 -2.167 -4.027
H 0.660 -3.008 -3.965
H 0.579 -1.313 -4.460
H -1.387 -2.990 -1.075
H 0.167 -3.819 -1.118
H -0.181 -2.677 0.171
H 1.524 1.239 -0.067
H -0.903 1.741 1.704
H 0.784 1.812 2.241
H -0.575 -0.656 1.101
H 1.335 -1.587 1.791
H -0.413 0.383 3.820
H 1.136 3.415 -1.031
H 1.286 3.634 0.712
H -1.113 3.856 0.983
H -0.580 4.964 -0.266
H -2.071 3.946 -1.654

Rotational constants (GHz): 0.346, 0.180, 0.139

C[Si](C)(C)c1snnc1C#N, C6H9N3SSi:

20
C[Si](C)(C)c1snnc1C#N C6H9N3SSi
C -0.521 1.888 1.360
Si -0.446 0.527 0.093
C -1.927 -0.591 0.194
C -0.203 1.195 -1.624
C 1.074 -0.523 0.505
S 2.145 -0.259 1.778
N 3.126 -1.581 1.411
N 2.688 -2.208 0.383
C 1.553 -1.647 -0.142
C 0.941 -2.232 -1.294
N 0.394 -2.652 -2.223
H -0.617 1.492 2.372
H 0.371 2.515 1.324
H -1.383 2.529 1.171
H -2.024 -1.027 1.189
H -1.857 -1.403 -0.530
H -2.839 -0.030 -0.017
H -0.129 0.385 -2.349
H -1.049 1.823 -1.907
H 0.702 1.799 -1.692

Rotational constants (GHz): 1.060, 0.792, 0.530

C[Si](C)(C)c1snnc1CO, C6H12N2OSSi:

23
C[Si](C)(C)c1snnc1CO C6H12N2OSSi
C -1.623 -2.189 0.065
Si -0.601 -0.707 -0.424
C 0.967 -1.246 -1.270
C -1.590 0.433 -1.512
C -0.171 0.196 1.171
S -1.096 0.079 2.581
N -0.133 1.125 3.469
N 0.848 1.554 2.751
C 0.864 1.061 1.476
C 1.960 1.505 0.554
O 1.460 2.054 -0.658
H -1.068 -2.856 0.725
H -1.913 -2.757 -0.820
H -2.539 -1.892 0.580
H 1.609 -1.817 -0.599
H 1.524 -0.388 -1.645
H 0.721 -1.886 -2.120
H -2.481 0.798 -1.001
H -0.986 1.288 -1.811
H -1.911 -0.090 -2.415
H 2.592 2.214 1.089
H 2.574 0.657 0.257
H 0.993 2.864 -0.441

Rotational constants (GHz): 1.040, 0.771, 0.529

C[Si](C)(C)n1c(C(N)=O)nc(Cl)c1NC(=O)c1cnno1, C10H13ClN6O3Si:

34
C[Si](C)(C)n1c(C(N)=O)nc(Cl)c1NC(=O)c1cnno1 C10H13ClN6O3Si
C -0.839 1.964 0.237
Si -0.564 0.828 -1.218
C -2.169 0.845 -2.150
C 0.953 1.376 -2.119
N -0.299 -0.868 -0.579
C -0.364 -2.042 -1.281
C -0.426 -2.119 -2.759
N -0.601 -3.371 -3.224
O -0.318 -1.127 -3.462
N -0.270 -3.128 -0.533
C -0.109 -2.655 0.720
Cl 0.090 -3.661 2.083
C -0.116 -1.284 0.727
N 0.062 -0.445 1.828
C 1.204 0.281 1.989
O 2.063 0.413 1.145
C 1.312 0.965 3.301
C 2.282 1.767 3.798
N 1.883 2.123 5.065
N 0.779 1.607 5.349
O 0.350 0.826 4.214
H -1.591 1.604 0.937
H -1.215 2.897 -0.191
H 0.072 2.208 0.779
H -2.985 0.535 -1.495
H -2.373 1.874 -2.454
H -2.163 0.221 -3.037
H 1.108 0.813 -3.034
H 0.865 2.436 -2.365
H 1.819 1.254 -1.467
H -0.570 -4.140 -2.578
H -0.536 -3.524 -4.213
H -0.537 -0.571 2.628
H 3.203 2.098 3.359

Rotational constants (GHz): 0.417, 0.181, 0.140

C[Si](C)(C)n1c(N)ccc1/N=C/c1nnc[nH]1, C10H16N6Si:

33
C[Si](C)(C)n1c(N)ccc1/N=C/c1nnc[nH]1 C10H16N6Si
C -1.657 1.162 -2.740
Si -0.784 0.265 -1.359
C -1.975 -0.954 -0.617
C 0.725 -0.545 -2.087
N -0.282 1.423 -0.100
C -0.476 2.777 0.040
N -1.200 3.526 -0.894
C 0.045 3.202 1.244
C 0.584 2.069 1.893
C 0.382 0.992 1.058
N 0.689 -0.345 1.139
C 1.246 -0.839 2.186
C 1.541 -2.253 2.220
N 2.102 -2.903 3.214
N 2.197 -4.226 2.838
C 1.690 -4.320 1.635
N 1.263 -3.108 1.198
H -1.002 1.837 -3.292
H -1.993 0.401 -3.449
H -2.528 1.718 -2.398
H -2.864 -0.438 -0.254
H -2.295 -1.675 -1.372
H -1.535 -1.495 0.219
H 1.349 0.197 -2.587
H 1.333 -1.035 -1.330
H 0.428 -1.283 -2.836
H -0.864 3.430 -1.840
H -1.196 4.501 -0.637
H 0.040 4.218 1.601
H 1.075 2.049 2.851
H 1.514 -0.268 3.072
H 1.617 -5.225 1.059
H 0.832 -2.858 0.325

Rotational constants (GHz): 0.801, 0.252, 0.204